Enthalpies of isomers, calculated (isolated molecules, 298.15 K, machine-learned potential, ±0.6 kcal/mol):

C6H11F3N2O2

{"isomer": "CC(=O)NC[C@H](CN)OC(F)(F)F", "delta_h_relative_to_the_lowest_isomer_listed_kcal_per_mol": 0.0}
{"isomer": "CN(C)COC(=O)NCC(F)(F)F", "delta_h_relative_to_the_lowest_isomer_listed_kcal_per_mol": 6.9}
{"isomer": "COCCNC(=O)[C@H](N)C(F)(F)F", "delta_h_relative_to_the_lowest_isomer_listed_kcal_per_mol": 16.0}
{"isomer": "CN(C)COC(=O)[C@H](N)C(F)(F)F", "delta_h_relative_to_the_lowest_isomer_listed_kcal_per_mol": 17.4}
{"isomer": "CC(C)(C)NC(=O)NOC(F)(F)F", "delta_h_relative_to_the_lowest_isomer_listed_kcal_per_mol": 26.3}
{"isomer": "CO/C(CCN)=N/COC(F)(F)F", "delta_h_relative_to_the_lowest_isomer_listed_kcal_per_mol": 29.5}

C12H18ClN5O3

{"isomer": "CN(CCl)[C@H]1C[C@@H]2O[C@H](OC(=O)c3ncn[nH]3)C[C@]2(C)N1", "delta_h_relative_to_the_lowest_isomer_listed_kcal_per_mol": 0.0}
{"isomer": "CNc1nc([C@H](O)NOC#CCl)c(/C=N/O)n1C(C)(C)C", "delta_h_relative_to_the_lowest_isomer_listed_kcal_per_mol": 135.3}

C7H9FN2

{"isomer": "CC(C)c1ccnc(F)n1", "delta_h_relative_to_the_lowest_isomer_listed_kcal_per_mol": 0.0}
{"isomer": "Fc1nc2c([nH]1)CCCC2", "delta_h_relative_to_the_lowest_isomer_listed_kcal_per_mol": 2.5}
{"isomer": "NCNc1cccc(F)c1", "delta_h_relative_to_the_lowest_isomer_listed_kcal_per_mol": 10.4}
{"isomer": "F[C@H]1CCc2[nH]ncc2C1", "delta_h_relative_to_the_lowest_isomer_listed_kcal_per_mol": 12.2}
{"isomer": "CN(C)c1ccc(F)cn1", "delta_h_relative_to_the_lowest_isomer_listed_kcal_per_mol": 18.4}
{"isomer": "CN(C)c1ccc(F)nc1", "delta_h_relative_to_the_lowest_isomer_listed_kcal_per_mol": 18.6}
{"isomer": "C=CCc1cc(CF)[nH]n1", "delta_h_relative_to_the_lowest_isomer_listed_kcal_per_mol": 34.9}
{"isomer": "CC#CC[C@](N)(C#N)CF", "delta_h_relative_to_the_lowest_isomer_listed_kcal_per_mol": 51.9}